Distorted molecules: calculated positions (Å), relaxed positions (Å), forces (eV/Å, ±0.009) and work on the way back, half of force times distance (eV); atoms in the order of the SMILES, hydrogens last

O=C(O)[C@@H](NC(F)F)[N+](=O)[O-]

atom	x (Å)	y (Å)	z (Å)	x0 (Å)	y0 (Å)	z0 (Å)	Fx (eV/Å)	Fy (eV/Å)	Fz (eV/Å)	work (eV)
O1	2.15	-0.25	-0.90	2.13	-0.28	-0.89	-0.27	0.00	0.02	0.00
C2	1.15	0.39	-1.06	1.16	0.40	-1.06	0.04	1.36	-1.16	0.01
O3	0.98	1.34	-2.04	1.01	1.31	-2.03	1.63	-1.04	0.14	0.04
C4	-0.11	0.30	-0.24	-0.09	0.31	-0.20	1.24	-0.47	2.04	0.05
N5	0.07	-0.70	0.78	0.05	-0.69	0.79	-2.16	0.37	0.34	0.03
C6	-1.05	-1.57	1.04	-1.04	-1.56	0.98	0.57	1.42	-3.94	0.13
F7	-0.81	-2.39	1.99	-0.76	-2.39	1.99	0.36	-1.06	1.61	0.01
F8	-1.27	-2.37	-0.15	-1.26	-2.35	-0.12	0.03	0.58	1.20	0.02
N9	-0.30	1.67	0.50	-0.30	1.65	0.48	-1.90	-1.52	-1.30	0.03
O10	-1.46	1.94	0.77	-1.45	1.93	0.77	0.62	-0.02	0.12	0.00
O11	0.68	2.30	0.72	0.69	2.31	0.74	1.34	1.13	0.66	0.02
H12	1.86	1.38	-2.52	1.83	1.35	-2.52	-1.35	0.02	0.68	0.02
H13	-0.96	0.16	-0.84	-0.97	0.18	-0.83	-1.05	-0.07	-0.65	0.00
H14	0.95	-1.15	0.75	0.95	-1.17	0.73	0.95	-0.56	-0.13	0.01
H15	-1.97	-0.99	1.13	-1.96	-1.01	1.18	-0.04	-0.14	0.39	0.01

Sum of the work: 0.38 eV. Energy above the relaxed shape: 0.37 eV

CC(=O)N/C=C/C=C\C=C\C(C)(C)C

atom	x (Å)	y (Å)	z (Å)	x0 (Å)	y0 (Å)	z0 (Å)	Fx (eV/Å)	Fy (eV/Å)	Fz (eV/Å)	work (eV)
C1	-2.71	4.22	4.05	-2.75	4.19	4.02	-2.57	-2.28	-0.58	0.09
C2	-1.88	4.38	2.85	-1.90	4.34	2.78	-2.62	-9.43	2.81	0.12
O3	-1.59	5.37	2.44	-1.56	5.43	2.35	3.16	9.83	-4.14	0.53
N4	-1.53	3.17	2.25	-1.51	3.17	2.19	4.38	7.81	-5.75	0.22
C5	-0.67	3.11	1.06	-0.70	3.14	1.06	-1.79	1.11	2.46	0.04
C6	-0.25	2.01	0.46	-0.30	2.00	0.46	-0.69	-2.04	1.46	0.03
C7	0.56	2.02	-0.68	0.54	2.02	-0.72	0.89	-1.46	-2.89	0.05
C8	0.95	0.91	-1.44	1.00	0.94	-1.39	-0.05	1.68	1.86	0.07
C9	0.72	-0.49	-1.02	0.74	-0.45	-1.06	1.34	3.16	-2.83	0.13
C10	1.18	-1.43	-1.82	1.22	-1.47	-1.78	-0.51	-3.05	1.05	0.07
C11	0.96	-2.94	-1.57	1.02	-2.94	-1.52	2.68	1.02	0.74	0.10
C12	0.20	-3.24	-0.24	0.15	-3.20	-0.30	-2.52	-1.75	-4.06	0.15
C13	0.31	-3.54	-2.80	0.36	-3.56	-2.76	1.45	-1.65	1.26	0.08
C14	2.49	-3.57	-1.33	2.39	-3.59	-1.32	-8.36	-1.44	6.90	0.47
H15	-2.13	4.44	4.89	-2.13	4.40	4.89	0.54	0.28	1.42	-0.01
H16	-3.59	4.87	3.97	-3.55	4.92	3.98	0.37	0.37	0.17	0.02
H17	-3.19	3.18	4.11	-3.17	3.19	4.12	1.01	1.21	0.25	0.02
H18	-1.77	2.40	2.57	-1.82	2.30	2.58	-2.87	-8.39	3.88	0.51
H19	-0.42	4.08	0.71	-0.42	4.12	0.70	0.17	0.60	-0.24	0.01
H20	-0.54	1.02	0.91	-0.61	1.05	0.87	0.24	0.88	-0.44	0.01
H21	0.77	2.99	-1.12	0.81	3.00	-1.09	0.12	-0.08	0.18	0.00
H22	1.56	1.14	-2.33	1.61	1.11	-2.27	-0.48	-0.49	0.49	0.01
H23	0.14	-0.61	-0.19	0.13	-0.65	-0.19	-1.41	-0.78	2.10	0.02
H24	1.80	-1.20	-2.65	1.83	-1.24	-2.65	0.33	0.29	-0.74	0.00
H25	-0.82	-2.79	-0.37	-0.84	-2.76	-0.41	0.85	-0.38	0.51	-0.02
H26	0.70	-2.84	0.56	0.61	-2.80	0.61	1.22	0.90	2.30	0.02
H27	0.06	-4.36	-0.19	0.03	-4.28	-0.16	0.29	1.43	0.28	0.06
H28	0.89	-3.37	-3.69	0.95	-3.37	-3.65	0.16	0.06	-0.26	0.00
H29	0.25	-4.62	-2.60	0.26	-4.64	-2.63	-0.17	0.34	-0.50	0.00
H30	-0.66	-3.16	-2.93	-0.63	-3.13	-2.92	-1.46	0.57	-0.24	-0.01
H31	3.03	-3.46	-2.06	3.04	-3.41	-2.18	5.60	1.31	-7.38	0.50
H32	2.26	-4.63	-1.17	2.29	-4.66	-1.19	0.49	0.21	-0.02	0.00
H33	2.87	-3.16	-0.40	2.89	-3.17	-0.44	0.24	0.17	-0.03	0.00

Sum of the work: 3.30 eV. Energy above the relaxed shape: 2.97 eV

CSCC(=N)OCc1ccc(C#N)cc1

atom	x (Å)	y (Å)	z (Å)	x0 (Å)	y0 (Å)	z0 (Å)	Fx (eV/Å)	Fy (eV/Å)	Fz (eV/Å)	work (eV)
C1	-4.77	-0.44	-0.62	-4.78	-0.43	-0.60	-1.24	-0.16	1.68	0.02
S2	-4.02	0.39	0.79	-4.01	0.40	0.80	0.16	0.12	0.38	0.00
C3	-2.57	1.06	-0.03	-2.57	1.08	-0.02	-0.38	0.44	0.18	0.01
C4	-1.52	0.07	-0.39	-1.52	0.06	-0.38	0.28	-1.44	-0.06	0.01
N5	-1.39	-1.12	0.06	-1.39	-1.13	0.04	-0.40	0.51	-0.12	0.00
O6	-0.68	0.58	-1.30	-0.65	0.61	-1.26	0.19	0.92	0.05	0.02
C7	0.48	-0.19	-1.63	0.48	-0.20	-1.62	-0.35	-1.43	0.42	0.01
C8	1.54	-0.13	-0.56	1.56	-0.12	-0.57	0.51	2.44	-1.43	0.02
C9	1.82	-1.16	0.27	1.80	-1.18	0.29	-1.22	-2.45	0.55	0.04
C10	2.79	-1.10	1.24	2.79	-1.09	1.26	1.66	0.88	1.28	0.02
C11	3.54	0.08	1.37	3.54	0.09	1.37	0.18	-0.25	0.49	0.00
C12	4.56	0.20	2.44	4.56	0.19	2.37	-2.65	-0.24	-3.03	0.11
N13	5.40	0.30	3.20	5.39	0.27	3.18	1.69	0.20	1.74	-0.03
C14	3.29	1.16	0.48	3.30	1.16	0.51	1.56	0.36	1.52	0.03
C15	2.34	1.06	-0.47	2.31	1.05	-0.46	-1.68	-1.53	-0.38	0.03
H16	-4.09	-1.15	-1.00	-4.10	-1.17	-1.03	0.70	-0.88	-0.72	0.02
H17	-5.07	0.29	-1.33	-5.07	0.29	-1.36	-0.26	0.50	-0.83	0.01
H18	-5.66	-0.96	-0.21	-5.66	-0.93	-0.23	0.69	0.38	-0.44	0.01
H19	-2.12	1.78	0.65	-2.13	1.81	0.66	-0.04	0.09	0.17	0.00
H20	-2.89	1.62	-0.89	-2.87	1.62	-0.92	0.03	0.10	-0.33	0.01
H21	-2.20	-1.29	0.66	-2.16	-1.33	0.68	0.38	-0.03	0.04	0.01
H22	0.85	0.23	-2.57	0.83	0.22	-2.56	-0.19	-0.20	0.23	0.00
H23	0.12	-1.24	-1.73	0.16	-1.23	-1.77	0.59	0.75	-0.28	0.02
H24	1.19	-2.07	0.22	1.20	-2.07	0.22	0.39	0.56	-0.09	0.00
H25	3.02	-1.90	1.96	2.99	-1.91	1.93	-0.44	0.28	-0.64	0.01
H26	3.88	2.07	0.58	3.89	2.06	0.60	-0.17	-0.30	-0.05	0.00
H27	2.12	1.87	-1.13	2.12	1.88	-1.13	0.01	0.39	-0.33	0.00

Sum of the work: 0.38 eV. Energy above the relaxed shape: 0.39 eV

C=CC[C@@H](O)[C@@H](O)C[SiH3]

atom	x (Å)	y (Å)	z (Å)	x0 (Å)	y0 (Å)	z0 (Å)	Fx (eV/Å)	Fy (eV/Å)	Fz (eV/Å)	work (eV)
C1	1.56	-2.14	0.89	1.62	-2.14	0.89	5.99	-2.77	0.54	0.18
C2	1.15	-1.09	1.44	1.21	-1.02	1.50	0.86	8.27	4.19	0.44
C3	-0.23	-0.28	1.40	-0.18	-0.47	1.42	1.51	-18.89	3.94	1.87
C4	-0.23	0.86	0.94	-0.27	0.96	0.85	-4.15	18.03	-7.26	1.31
O5	0.46	1.94	1.73	0.42	1.87	1.68	-3.27	-2.02	0.10	0.13
C6	-0.02	1.12	-0.63	0.24	1.11	-0.59	6.60	-5.42	4.03	0.97
O7	1.74	1.07	-0.63	1.67	1.07	-0.60	-2.75	2.58	-0.41	0.09
C8	-0.39	0.21	-1.68	-0.35	0.12	-1.58	1.34	-4.76	2.66	0.37
Si9	-2.14	0.09	-1.72	-2.22	0.19	-1.77	-3.21	2.69	-2.74	0.33
H10	1.00	-2.68	0.28	0.94	-2.73	0.29	-2.65	-2.71	-2.79	0.13
H11	2.66	-2.53	1.04	2.63	-2.50	1.00	-2.44	0.88	-0.27	0.06
H12	1.96	-0.42	2.07	1.92	-0.46	2.10	-2.00	-1.87	-1.41	0.06
H13	-0.49	-0.42	2.45	-0.59	-0.41	2.43	-0.83	0.30	0.13	0.04
H14	-0.76	-1.18	0.74	-0.82	-1.14	0.85	0.14	2.73	1.62	0.14
H15	-1.30	1.43	0.93	-1.32	1.25	0.87	1.38	-1.79	0.54	0.13
H16	1.25	1.90	1.30	1.31	1.95	1.31	3.85	0.35	-1.50	0.12
H17	-0.02	2.06	-0.88	0.00	2.13	-0.90	-0.63	5.83	-1.11	0.21
H18	1.98	0.18	-0.49	1.94	0.16	-0.43	0.22	-2.11	0.31	0.03
H19	-0.12	-0.96	-1.25	-0.06	-0.90	-1.31	-0.58	2.79	-1.04	0.10
H20	0.18	0.24	-2.56	0.08	0.33	-2.56	0.46	0.64	-1.21	0.01
H21	-2.59	-0.77	-2.78	-2.62	-0.70	-2.88	-0.12	-0.41	-0.55	0.01
H22	-2.82	-0.34	-0.59	-2.90	-0.25	-0.54	-0.45	-0.55	1.78	0.04
H23	-2.75	1.59	-2.05	-2.65	1.57	-2.07	0.73	-1.79	0.46	0.05

Sum of the work: 6.81 eV. Energy above the relaxed shape: 6.60 eV

N#C/C=C\C=C/c1ccco1

atom	x (Å)	y (Å)	z (Å)	x0 (Å)	y0 (Å)	z0 (Å)	Fx (eV/Å)	Fy (eV/Å)	Fz (eV/Å)	work (eV)
N1	1.25	-4.79	0.42	1.26	-4.81	0.43	3.73	-4.92	3.44	0.09
C2	0.67	-4.01	-0.12	0.63	-4.01	-0.13	-4.54	5.83	-4.27	0.11
C3	-0.13	-3.00	-0.85	-0.15	-3.03	-0.82	0.81	-2.60	0.56	0.04
C4	-0.09	-1.73	-0.51	-0.12	-1.72	-0.50	-1.03	2.49	-0.34	0.03
C5	0.70	-1.19	0.58	0.70	-1.18	0.56	0.39	-0.53	-0.10	0.00
C6	0.82	0.09	0.93	0.78	0.12	0.94	-0.82	0.57	0.06	0.03
C7	0.13	1.24	0.41	0.11	1.28	0.40	-0.58	1.31	-0.40	0.03
C8	0.18	2.57	0.80	0.19	2.58	0.79	0.89	-0.31	0.74	0.00
C9	-0.65	3.32	-0.07	-0.67	3.32	-0.07	-0.66	0.42	-0.77	0.01
C10	-1.19	2.44	-0.96	-1.21	2.41	-0.92	0.70	-0.51	1.22	0.03
O11	-0.75	1.17	-0.65	-0.75	1.16	-0.65	0.11	-0.01	-0.33	0.00
H12	-0.76	-3.38	-1.64	-0.78	-3.39	-1.62	0.06	0.01	-0.03	0.00
H13	-0.77	-1.03	-1.10	-0.74	-1.04	-1.07	1.10	-0.87	0.91	0.03
H14	1.30	-1.90	1.16	1.30	-1.89	1.12	-0.24	0.07	-0.27	0.01
H15	1.42	0.35	1.79	1.44	0.36	1.76	0.29	-0.06	0.08	0.00
H16	0.78	2.97	1.62	0.80	2.96	1.59	-0.31	-0.31	-0.45	0.01
H17	-0.83	4.40	-0.06	-0.86	4.38	-0.07	0.14	-0.66	0.06	0.00
H18	-1.91	2.49	-1.75	-1.91	2.49	-1.74	-0.01	0.08	-0.10	0.00

Sum of the work: 0.40 eV. Energy above the relaxed shape: 0.40 eV